Distorted molecules, calculated positions (Å) and forces (eV/Å, ±0.009). Atoms in the order of the SMILES, hydrogens last

COCc1ccc(CF)cc1

Energy above the relaxed shape: 0.306 eV

22
positions, forces
C 1.466 0.344 2.872 1.176 1.259 -1.157
O 0.114 0.650 2.954 -0.070 1.315 0.681
C -0.702 -0.208 2.257 -0.328 -2.064 -0.409
C -0.547 -0.156 0.746 -0.032 1.383 0.196
C -0.522 1.113 0.109 -0.122 -1.857 0.445
C -0.373 1.158 -1.265 -0.558 1.726 1.383
C -0.283 0.026 -1.999 1.150 -2.064 -1.380
C -0.088 0.135 -3.474 -0.685 0.660 -1.449
F 0.083 -1.085 -4.117 -0.219 -0.045 0.408
C -0.219 -1.227 -1.389 -0.671 -0.388 -0.297
C -0.405 -1.301 -0.014 0.558 -0.071 -0.074
H 1.824 0.371 1.811 -0.247 -0.108 0.646
H 1.672 -0.623 3.268 0.202 -0.878 0.453
H 2.052 1.120 3.411 -0.601 -0.584 -0.180
H -0.468 -1.270 2.566 -0.388 0.720 -0.157
H -1.735 0.012 2.553 0.261 0.006 -0.076
H -0.640 1.982 0.719 0.053 0.488 0.096
H -0.398 2.137 -1.705 0.112 0.184 -0.496
H -0.975 0.630 -3.937 0.468 -0.435 0.299
H 0.771 0.728 -3.796 0.063 0.083 0.525
H -0.128 -2.161 -1.976 0.075 0.889 0.323
H -0.315 -2.261 0.463 -0.198 -0.219 0.225

C=CC/C=C/C(=C)c1cccs1

Energy above the relaxed shape: 1.231 eV

24
positions, forces
C 0.229 2.032 3.629 -1.939 -0.471 -1.364
C -0.048 2.231 2.335 4.482 1.857 0.113
C -1.142 1.701 1.588 -4.586 0.430 0.261
C -0.810 0.686 0.602 1.275 -2.362 -2.505
C -0.920 0.784 -0.752 -2.830 3.629 0.700
C -0.671 -0.130 -1.830 1.425 -1.459 0.443
C -1.090 0.036 -3.090 -1.009 2.099 2.763
C 0.201 -1.300 -1.510 0.607 1.403 0.856
C 1.348 -1.318 -0.714 -0.523 0.091 -1.495
C 2.017 -2.569 -0.804 1.701 1.387 3.050
C 1.333 -3.480 -1.453 -1.935 -2.139 -2.370
S -0.104 -2.796 -2.216 0.733 -1.266 0.342
H 1.102 2.328 4.097 1.486 0.758 0.711
H -0.522 1.542 4.209 -0.195 -0.417 0.493
H 0.785 2.819 1.721 -1.877 -1.313 1.115
H -1.943 1.240 2.275 1.261 0.499 -0.505
H -1.744 2.549 1.132 0.816 -0.818 0.010
H -0.396 -0.298 0.906 -0.133 0.851 0.465
H -1.531 1.748 -1.078 1.508 -1.760 0.388
H -1.746 0.835 -3.317 -0.427 0.733 -0.248
H -0.849 -0.600 -3.819 0.945 -2.409 -2.660
H 1.806 -0.449 -0.287 -0.169 0.269 0.275
H 2.896 -2.786 -0.157 -0.635 0.113 -0.893
H 1.540 -4.534 -1.605 0.019 0.293 0.052